Electron affinities of radicals (computed, isolated molecules, 298.15 K, ±0.5 kcal/mol):

radical: anion, electron affinity (kcal/mol)
- CC(=O)N(C)C[NH]: CC(=O)N(C)C[NH-], 35.2
- [CH2]C(=O)N(C)CN(C)C: [CH2-]C(=O)N(C)CN(C)C, 38.9
- [CH2]C(=O)N(C)CN: [CH2-]C(=O)N(C)CN, 40.4
- [CH2]C(=O)N(C)CF: [CH2-]C(=O)N(C)CF, 43.9
- [CH2]C(=O)N(C)CCO: [CH2-]C(=O)N(C)CCO, 45.5
- [CH2]C(=O)N(C)C[N+](=O)[O-]: [CH2-]C(=O)N(C)C[N+](=O)[O-], 50.3
- CC(=O)N(C)CC[O]: CC(=O)N(C)CC[O-], 53.6